Geometry (calculated, gas phase, Å, at the energy minimum)

25
C10H12O2S
C 1.397 4.472 0.313
C -0.042 -1.755 -0.674
H 2.324 4.087 0.741
H 0.067 -2.272 -1.622
C -0.999 -2.332 0.277
H 0.705 -0.188 1.403
H -1.445 -1.672 1.016
C -2.081 -4.529 1.417
C 0.207 0.408 -1.883
H 1.167 2.226 1.382
H -0.048 -0.105 -2.801
C 0.623 0.365 0.478
C 0.464 1.767 -1.911
S -1.978 -3.725 -0.195
C 0.891 1.733 0.464
H 0.603 4.417 1.059
O 1.045 3.768 -0.862
H 0.413 2.330 -2.832
O 0.406 -2.519 0.451
C 0.806 2.437 -0.735
H -1.090 -4.818 1.756
H -2.693 -5.418 1.289
C 0.275 -0.308 -0.686
H -2.554 -3.874 2.144
H 1.540 5.504 0.011

Structure: COc1ccc([C@H]2O[C@@H]2SC)cc1

41
C13H26SSi
H -2.321 -1.211 1.466
C -0.514 0.763 1.778
C -1.496 -2.612 0.082
H 2.822 0.763 -2.856
C 1.986 0.259 -2.367
H -3.142 -1.734 -0.987
H -0.531 -3.066 -0.155
C -1.314 -0.845 -1.697
H 1.990 -0.780 -2.700
H -1.673 2.149 2.924
H -2.563 0.698 2.491
C 2.160 2.194 -0.038
H 0.189 1.549 1.492
H 1.387 -0.904 1.393
H -1.737 2.902 0.545
Si 2.183 0.380 -0.508
H 4.053 -0.246 1.005
H -2.157 -2.807 -1.967
C -2.429 2.143 0.918
C -2.114 -2.042 -1.190
H 3.933 -1.373 -0.344
H 0.984 -1.665 -0.112
H -0.318 -1.177 -1.997
C 0.937 -0.705 0.412
C -1.165 0.243 -0.631
H 4.658 0.215 -0.586
C -0.535 -0.303 0.667
H -0.823 -1.943 2.027
H -2.123 -3.413 0.477
H 2.950 2.712 -0.587
H 1.216 2.679 -0.287
S -2.816 0.982 -0.405
H -1.784 -0.416 -2.583
C 3.861 -0.320 -0.067
H 2.346 2.342 1.026
H 1.066 0.721 -2.727
H -3.368 2.638 1.162
H -0.101 0.292 2.675
C -1.327 -1.532 1.148
H -0.529 1.045 -1.018
C -1.842 1.427 2.121

Structure: C[Si](C)(C)C[C@]12CCCC[C@H]1SCCC2